# Isomers (computed, isolated molecules, 298.15 K)

## C5H10O4 (±0.8 kJ/mol)

isomer: ΔH relative to the lowest isomer listed (kJ/mol)
COO[C@@H]1C[C@H](O)CO1: 0
COO[C@@H]1C[C@@H](O)CO1: 2

## C17H30NO3P (±4 kJ/mol)

C=C[C@@]1(P(C)C)C[C@@H]2[C@@H](N)[C@H](C(=O)OC)CC[C@H]2[C@H](OC)C1: 0
C=C[C@@]1(/C=N/O)CCC[C@@H](P(C)C)[C@@H](C(=O)O)[C@@H]1C(C)(C)C: 174